Isomers (computed, gas phase, 298.15 K)

**C8H17NO (±0.009 eV)**

isomer	ΔH relative to the lowest isomer listed (eV)
N[C@H]1CCCC[C@@H]1CCO	0.000
N[C@H]1CCCC[C@H]1CCO	0.195

**C7H12O3 (±0.009 eV)**

isomer	ΔH relative to the lowest isomer listed (eV)
CC(C)(C)[C@H]1O[C@@H]1C(=O)O	0.000
CC(C)(C)[C@H]1O[C@H]1C(=O)O	0.154

**C9H12O2 (±0.009 eV)**

isomer	ΔH relative to the lowest isomer listed (eV)
C#CC[C@H](C=C)OC/C=C/O	0.104
C#CC[C@H](C=C)OC/C=C\O	0.000

**C5H5NO2 (±0.008 eV)**

isomer	ΔH relative to the lowest isomer listed (eV)
CC(=O)[C@H]1O[C@H]1C#N	0.000
CC(=O)[C@H]1O[C@@H]1C#N	0.006

**C9H12BNO3S (±0.03 eV)**

isomer	ΔH relative to the lowest isomer listed (eV)
Nc1ccc(COC(=S)CB(O)O)cc1	0.632
Nc1ccc(CSC(=O)CB(O)O)cc1	0.000

**C10H16O3 (±0.01 eV)**

isomer	ΔH relative to the lowest isomer listed (eV)
C[C@H](C[C@@H]1CO1)OC(=O)CC1CC1	0.009
C[C@H](C[C@H]1CO1)OC(=O)CC1CC1	0.000